**Calculated conformers (isolated molecules, atoms numbered as in the SMILES, hydrogens last, ±0.1 kcal/mol)**

NCC(=O)OC(=O)CC(F)F

conformer,shape,relative energy (kcal/mol)
1,H12-N1-C2-C3 -58°; N1-C2-C3-O4 2°; C2-C3-O5-C6 -171°; C3-O5-C6-O7 -145°; O5-C6-C8-C9 145°,0.00
2,H12-N1-C2-C3 51°; N1-C2-C3-O4 -155°; C2-C3-O5-C6 57°; C3-O5-C6-O7 7°; O5-C6-C8-C9 141°,0.80
3,H12-N1-C2-C3 43°; N1-C2-C3-O4 -18°; C2-C3-O5-C6 167°; C3-O5-C6-O7 145°; O5-C6-C8-C9 -147°,1.35
4,H12-N1-C2-C3 -43°; N1-C2-C3-O4 24°; C2-C3-O5-C6 -32°; C3-O5-C6-O7 -9°; O5-C6-C8-C9 -162°,1.55
5,H12-N1-C2-C3 -45°; N1-C2-C3-O4 25°; C2-C3-O5-C6 -35°; C3-O5-C6-O7 -12°; O5-C6-C8-C9 -52°,1.75

C=C(/C=C/C(F)F)C(N)=O

conformer,shape,relative energy (kcal/mol)
1,C1-C2-C3-C4 -178°; C3-C4-C5-F6 124°; C1-C2-C8-N9 -39°; C2-C8-N9-H16 -18°,0.00
2,C1-C2-C3-C4 33°; C3-C4-C5-F6 -122°; C1-C2-C8-N9 -31°; C2-C8-N9-H16 -174°,0.58
3,C1-C2-C3-C4 164°; C3-C4-C5-F6 -119°; C1-C2-C8-N9 148°; C2-C8-N9-H16 -169°,0.64
4,C1-C2-C3-C4 -46°; C3-C4-C5-F6 -123°; C1-C2-C8-N9 166°; C2-C8-N9-H16 -19°,1.24
5,C1-C2-C3-C4 -22°; C3-C4-C5-F6 -119°; C1-C2-C8-N9 -21°; C2-C8-N9-H16 -174°,1.25

C=C(/C=C\C(F)F)C(N)=O

conformer,shape,relative energy (kcal/mol)
1,C1-C2-C3-C4 -50°; C3-C4-C5-F6 -141°; C1-C2-C8-N9 170°; C2-C8-N9-H16 -172°,0.00
2,C1-C2-C3-C4 -42°; C3-C4-C5-F6 97°; C1-C2-C8-N9 32°; C2-C8-N9-H16 20°,0.09
3,C1-C2-C3-C4 -39°; C3-C4-C5-F6 -146°; C1-C2-C8-N9 -21°; C2-C8-N9-H16 -22°,0.66
4,C1-C2-C3-C4 135°; C3-C4-C5-F6 -128°; C1-C2-C8-N9 158°; C2-C8-N9-H16 5°,0.90

Nc1ccc(C2=C[C@H]3CC[C@@H]2C3)cc1

conformer,shape,relative energy (kcal/mol)
1,H15-N1-C2-C3 -157°; C4-C5-C6-C7 23°,0.00
2,H15-N1-C2-C3 157°; C4-C5-C6-C7 -19°,0.48

OCCN(CS[C@]12CCCC[C@H]1CNC2)c1ccccc1

conformer,shape,relative energy (kcal/mol)
1,H22-O1-C2-C3 -63°; O1-C2-C3-N4 55°; C2-C3-N4-C5 -108°; C3-N4-C5-S6 -76°; N4-C5-S6-C7 160°; S6 on C7 axial; C15 on C7 equatorial; C13 on C12 axial,0.00
2,H22-O1-C2-C3 -175°; O1-C2-C3-N4 -174°; C2-C3-N4-C5 -91°; C3-N4-C5-S6 86°; N4-C5-S6-C7 166°; S6 on C7 axial; C15 on C7 equatorial; C13 on C12 axial,0.77
3,H22-O1-C2-C3 175°; O1-C2-C3-N4 172°; C2-C3-N4-C5 89°; C3-N4-C5-S6 -85°; N4-C5-S6-C7 -162°; S6 on C7 equatorial; C15 on C7 axial; C13 on C12 equatorial,0.81
4,H22-O1-C2-C3 33°; O1-C2-C3-N4 -55°; C2-C3-N4-C5 162°; C3-N4-C5-S6 -74°; N4-C5-S6-C7 -87°; S6 on C7 axial; C15 on C7 equatorial; C13 on C12 axial,1.41
5,H22-O1-C2-C3 75°; O1-C2-C3-N4 66°; C2-C3-N4-C5 -96°; C3-N4-C5-S6 -81°; N4-C5-S6-C7 -175°; S6 on C7 axial; C15 on C7 equatorial; C13 on C12 axial,1.77

OCCN(CS[C@]12CCCC[C@@H]1CNC2)c1ccccc1

conformer,shape,relative energy (kcal/mol)
1,H22-O1-C2-C3 -166°; O1-C2-C3-N4 67°; C2-C3-N4-C5 -98°; C3-N4-C5-S6 -83°; N4-C5-S6-C7 170°; S6 on C7 axial; C15 on C7 equatorial; C13 on C12 equatorial,0.00
2,H22-O1-C2-C3 178°; O1-C2-C3-N4 174°; C2-C3-N4-C5 96°; C3-N4-C5-S6 -83°; N4-C5-S6-C7 157°; S6 on C7 axial; C15 on C7 equatorial; C13 on C12 equatorial,0.60
3,H22-O1-C2-C3 -71°; O1-C2-C3-N4 -177°; C2-C3-N4-C5 90°; C3-N4-C5-S6 62°; N4-C5-S6-C7 65°; S6 on C7 axial; C15 on C7 equatorial; C13 on C12 equatorial,1.23
4,H22-O1-C2-C3 52°; O1-C2-C3-N4 -59°; C2-C3-N4-C5 -89°; C3-N4-C5-S6 -72°; N4-C5-S6-C7 147°,3.60
5,H22-O1-C2-C3 -71°; O1-C2-C3-N4 61°; C2-C3-N4-C5 -102°; C3-N4-C5-S6 154°; N4-C5-S6-C7 -67°,4.02